# Bond strengths (computed, gas phase, 298.15 K, machine-learned potential, ±0.02 eV)

## CC(C)C1CC(S)C(=O)O1

bond	radicals formed	bond dissociation enthalpy (eV)
C-S	CC(C)C1C[CH]C(=O)O1 + sulfanyl radical ([SH])	2.978
C-H	CC(C)C1C[C](S)C(=O)O1 + hydrogen atom ([H])	3.641
S-H	CC(C)C1CC([S])C(=O)O1 + hydrogen atom ([H])	3.845
C-C	isopropyl radical (C[CH]C) + O=C1O[CH]CC1S	3.873
C-C	methyl radical ([CH3]) + C[CH]C1CC(S)C(=O)O1	3.884
C-H	CC(C)[C]1CC(S)C(=O)O1 + hydrogen atom ([H])	4.211
C-H	C[C](C)C1CC(S)C(=O)O1 + hydrogen atom ([H])	4.248
C-H	CC(C)C1[CH]C(S)C(=O)O1 + hydrogen atom ([H])	4.305
C-H	[CH2]C(C)C1CC(S)C(=O)O1 + hydrogen atom ([H])	4.432

## CC(=O)OC1CC(N(C)C)C(=O)O1

bond	radicals formed	bond dissociation enthalpy (eV)
C-N	CC(=O)OC1C[CH]C(=O)O1 + C[N]C	3.197
C-N	C[N]C1CC(OC(C)=O)OC1=O + methyl radical ([CH3])	3.364
C-H	CC(=O)OC1C[C](N(C)C)C(=O)O1 + hydrogen atom ([H])	3.467
C-O	CC([O])=O + CN(C)C1C[CH]OC1=O	3.964
C-H	[CH2]N(C)C1CC(OC(C)=O)OC1=O + hydrogen atom ([H])	4.074
C-C	methyl radical ([CH3]) + CN(C)C1CC(O[C]=O)OC1=O	4.096
C-O	acetyl radical (C[C]=O) + CN(C)C1CC([O])OC1=O	4.248
C-H	[CH2]C(=O)OC1CC(N(C)C)C(=O)O1 + hydrogen atom ([H])	4.298
C-H	CC(=O)OC1[CH]C(N(C)C)C(=O)O1 + hydrogen atom ([H])	4.334
C-H	CC(=O)O[C]1CC(N(C)C)C(=O)O1 + hydrogen atom ([H])	4.361

## OC(O)(Cc1cccs1)c1ccncc1

bond	radicals formed	bond dissociation enthalpy (eV)
C-C	O[C](O)c1ccncc1 + [CH2]c1cccs1	2.773
C-O	hydroxyl radical ([OH]) + O[C](Cc1cccs1)c1ccncc1	3.824
C-H	OC(O)([CH]c1cccs1)c1ccncc1 + hydrogen atom ([H])	3.827
C-C	O[C](O)Cc1cccs1 + [c]1ccncc1	4.331
O-H	[O]C(O)(Cc1cccs1)c1ccncc1 + hydrogen atom ([H])	4.645
C-H	OC(O)(Cc1cccs1)c1c[c]ncc1 + hydrogen atom ([H])	4.657
C-C	[CH2]C(O)(O)c1ccncc1 + [c]1cccs1	4.791
C-H	OC(O)(Cc1cccs1)c1[c]cncc1 + hydrogen atom ([H])	4.918
C-H	OC(O)(Cc1[c]ccs1)c1ccncc1 + hydrogen atom ([H])	4.987
C-H	OC(O)(Cc1c[c]cs1)c1ccncc1 + hydrogen atom ([H])	5.005
C-H	OC(O)(Cc1cc[c]s1)c1ccncc1 + hydrogen atom ([H])	5.080